# Reaction enthalpies from bond strengths (computed, gas phase, 298.15 K, bond dissociation enthalpies in kcal/mol, ±0.4 kcal/mol)

CC(Br)CCS + Cl (hydrogen chloride) -> SCCCl + CCBr (bromoethane); broken C-C in CC(Br)CCS 89.1, Cl-H in Cl (hydrogen chloride) 103.0; formed C-Cl in SCCCl 83.9, C-H in CCBr (bromoethane) 98.6; ΔH 192.1 - 182.5 = 9.6 kcal/mol